# Proton affinities of CC1CC(Br)(CO)NO1 (calculated, gas phase, 298.15 K, ±0.5 kcal/mol)

ion formed             atom  proton affinity (kcal/mol)
CC1CC(Br)(CO)[NH2+]O1  N     214.2
CC1CC(Br)(CO)N[OH+]1   O     198.2